**Dissociation curves, calculated (gas phase, molecules kept rigid in the shapes that they have in contact, zero with the same shapes far apart, from a machine-learned potential, ±0.1 kcal/mol)**

Brc1ccc[nH]1 and CC (ethane), Br···C:

distance (Å)	interaction energy (kcal/mol)
3.73	-1.6
3.93	-2.6
4.13	-2.9
4.33	-2.7
4.53	-2.4
4.83	-1.9
5.13	-1.4
5.63	-0.9
6.13	-0.5
7.13	-0.2
8.13	-0.1
10.13	0.0

CC[C@@H](F)OC and c1cc[nH]c1 (pyrrole), O···H:

distance (Å)	interaction energy (kcal/mol)
1.57	-2.0
1.77	-5.5
1.97	-6.2
2.17	-5.8
2.37	-5.0
2.67	-3.8
2.97	-2.8
3.47	-1.7
3.97	-1.0
4.97	-0.4
5.97	-0.2
7.97	-0.1